**Calculated geometry of C#Cc1cccc(S(=O)(=O)NCC=O)c1, C10H9NO3S (isolated molecules, Å, at the energy minimum)**

Rotational constants (GHz): 0.793, 0.410, 0.389

24
C#Cc1cccc(S(=O)(=O)NCC=O)c1 C10H9NO3S
C -0.228 2.143 -1.455
H -0.984 -2.981 2.063
O 2.198 -1.808 0.776
H -0.540 -0.260 -5.335
N 0.324 -1.361 2.306
C -1.896 -1.260 1.241
H -0.222 3.565 0.148
C -0.663 -2.082 1.528
H -0.690 2.816 -2.163
S 1.618 -0.735 1.514
C 0.710 -0.025 -0.957
C 0.953 0.404 0.341
C -0.146 0.424 -3.208
H 0.843 2.004 1.765
C 0.110 0.851 -1.867
C -0.359 0.059 -4.338
H -0.220 -2.429 0.594
O 2.340 0.005 2.492
H 1.004 -1.018 -1.264
C 0.626 1.693 0.753
C 0.035 2.560 -0.156
O -2.079 -0.164 1.711
H -2.648 -1.739 0.594
H -0.087 -0.665 2.917